## Vibrations, calculated (isolated molecules, harmonic)

### CC(=O)N[C@@H]1CC[C@H](P(C)C)SC[C@@H]1N(CCO)C(=O)O, C13H25N2O4PS

Harmonic vibrations (cm^-1): 19, 43, 53, 59, 73, 81, 85, 95, 105, 115, 136, 154, 170, 187, 194, 200, 211, 216, 224, 249, 250, 278, 280, 289, 324, 347, 362, 397, 404, 424, 446, 503, 529, 545, 549, 567, 596, 598, 628, 644, 666, 686, 703, 724, 757, 773, 781, 794, 820, 828, 872, 876, 893, 906, 927, 953, 965, 989, 1000, 1012, 1023, 1066, 1074, 1090, 1099, 1115, 1131, 1152, 1161, 1180, 1185, 1202, 1220, 1240, 1270, 1277, 1294, 1303, 1313, 1318, 1331, 1338, 1353, 1356, 1375, 1397, 1400, 1410, 1412, 1418, 1427, 1455, 1464, 1468, 1470, 1475, 1482, 1484, 1491, 1496, 1498, 1507, 1515, 1518, 1566, 1708, 1762, 3006, 3018, 3024, 3026, 3035, 3036, 3049, 3052, 3059, 3073, 3078, 3083, 3107, 3112, 3112, 3120, 3125, 3126, 3131, 3132, 3155, 3171, 3614, 3706, 3810
Zero-point energy: 1022 kJ/mol
Entropy at 298.15 K (vibrations below 60 cm^-1 counted as 60): 682.1 J/(mol K)
Rotational constants (GHz): 0.455, 0.150, 0.145

### CC(=O)N[C@@H]1CC[C@@H](S(=O)(=O)Nc2ccccc2)CCN1, C14H21N3O3S

Harmonic vibrations (cm^-1): 20, 24, 36, 50, 53, 71, 83, 112, 133, 138, 174, 192, 232, 233, 242, 282, 306, 319, 332, 356, 395, 414, 415, 451, 465, 480, 504, 515, 542, 549, 574, 616, 625, 628, 648, 684, 708, 754, 767, 779, 822, 842, 849, 851, 900, 912, 927, 932, 965, 987, 991, 1006, 1007, 1018, 1035, 1050, 1056, 1060, 1088, 1105, 1110, 1134, 1167, 1174, 1186, 1189, 1201, 1216, 1239, 1251, 1264, 1272, 1299, 1302, 1313, 1334, 1347, 1354, 1378, 1382, 1387, 1392, 1401, 1405, 1416, 1437, 1476, 1481, 1490, 1493, 1500, 1507, 1510, 1520, 1524, 1533, 1640, 1651, 1738, 3013, 3033, 3039, 3046, 3047, 3057, 3057, 3091, 3094, 3108, 3110, 3134, 3162, 3170, 3189, 3198, 3211, 3224, 3524, 3583, 3639
Zero-point energy: 925 kJ/mol
Entropy at 298.15 K (vibrations below 60 cm^-1 counted as 60): 618.4 J/(mol K)
Rotational constants (GHz): 0.421, 0.166, 0.142

### CC(=O)N[C@@H]1CC[C@H](S(=O)(=O)Nc2ccccc2)CCN1, C14H21N3O3S

Harmonic vibrations (cm^-1): 18, 21, 28, 39, 54, 61, 85, 98, 135, 161, 178, 194, 221, 246, 270, 289, 303, 337, 345, 362, 398, 414, 416, 420, 453, 465, 507, 519, 528, 543, 599, 615, 621, 626, 632, 653, 706, 757, 758, 781, 808, 841, 849, 878, 888, 912, 924, 929, 966, 986, 989, 1007, 1010, 1018, 1022, 1049, 1056, 1060, 1074, 1103, 1112, 1127, 1172, 1175, 1182, 1192, 1198, 1208, 1235, 1253, 1261, 1279, 1302, 1303, 1309, 1339, 1348, 1368, 1380, 1384, 1389, 1399, 1403, 1411, 1424, 1436, 1478, 1482, 1488, 1490, 1499, 1506, 1507, 1514, 1532, 1536, 1638, 1649, 1736, 3000, 3026, 3030, 3044, 3051, 3055, 3071, 3088, 3102, 3106, 3120, 3141, 3146, 3172, 3187, 3196, 3208, 3226, 3558, 3583, 3631
Zero-point energy: 925 kJ/mol
Entropy at 298.15 K (vibrations below 60 cm^-1 counted as 60): 616.2 J/(mol K)
Rotational constants (GHz): 0.381, 0.241, 0.180

### CC(=O)N[C@@H]1CC[C@@H](S(=O)(=O)c2cn[nH]c2)C1, C10H15N3O3S

Harmonic vibrations (cm^-1): 33, 44, 54, 64, 72, 78, 100, 105, 156, 198, 246, 256, 293, 308, 338, 355, 382, 393, 434, 471, 514, 556, 587, 612, 639, 647, 687, 692, 723, 740, 800, 868, 897, 901, 914, 946, 947, 956, 984, 992, 1014, 1025, 1057, 1061, 1093, 1121, 1152, 1162, 1170, 1177, 1209, 1229, 1234, 1256, 1282, 1304, 1312, 1313, 1336, 1338, 1363, 1371, 1377, 1406, 1425, 1435, 1480, 1489, 1494, 1495, 1497, 1515, 1546, 1570, 1725, 3031, 3036, 3058, 3081, 3106, 3110, 3119, 3134, 3142, 3143, 3149, 3252, 3270, 3653, 3676
Zero-point energy: 682 kJ/mol
Entropy at 298.15 K (vibrations below 60 cm^-1 counted as 60): 550.8 J/(mol K)
Rotational constants (GHz): 0.599, 0.354, 0.247

### CC(=O)N[C@@H]1CC[C@@H](S(N)(=O)=O)[C@@H](C(F)(F)F)C1, C9H15F3N2O3S

Harmonic vibrations (cm^-1): 36, 44, 49, 60, 70, 95, 114, 137, 152, 187, 197, 238, 258, 270, 290, 317, 326, 340, 379, 385, 401, 434, 451, 496, 507, 520, 546, 558, 566, 611, 622, 636, 681, 731, 775, 814, 837, 895, 910, 935, 954, 990, 1008, 1024, 1052, 1060, 1090, 1093, 1112, 1135, 1151, 1170, 1181, 1194, 1220, 1241, 1264, 1277, 1281, 1311, 1326, 1336, 1349, 1360, 1388, 1399, 1404, 1407, 1425, 1442, 1479, 1492, 1495, 1503, 1513, 1544, 1586, 1747, 3005, 3025, 3038, 3057, 3076, 3084, 3086, 3098, 3124, 3132, 3138, 3153, 3547, 3644, 3665
Zero-point energy: 680 kJ/mol
Entropy at 298.15 K (vibrations below 60 cm^-1 counted as 60): 576.8 J/(mol K)
Rotational constants (GHz): 0.742, 0.233, 0.199

### CC(=O)N[C@@H]1CC[C@@H](S(N)(=O)=O)[C@H](C(F)(F)F)C1, C9H15F3N2O3S

Harmonic vibrations (cm^-1): 34, 48, 49, 57, 69, 93, 106, 139, 164, 186, 198, 233, 241, 261, 280, 295, 330, 348, 366, 383, 415, 427, 451, 480, 498, 513, 526, 566, 573, 591, 621, 634, 662, 705, 788, 821, 869, 893, 910, 942, 960, 992, 1014, 1020, 1060, 1069, 1093, 1098, 1113, 1128, 1143, 1172, 1183, 1190, 1220, 1237, 1265, 1268, 1291, 1301, 1321, 1330, 1347, 1360, 1389, 1400, 1404, 1407, 1417, 1427, 1480, 1493, 1495, 1503, 1509, 1544, 1586, 1745, 3012, 3031, 3042, 3055, 3057, 3068, 3081, 3087, 3131, 3132, 3142, 3148, 3549, 3651, 3668
Zero-point energy: 679 kJ/mol
Entropy at 298.15 K (vibrations below 60 cm^-1 counted as 60): 580.1 J/(mol K)
Rotational constants (GHz): 0.651, 0.229, 0.188